Distorted molecules: calculated positions (Å) and forces (eV/Å, ±0.009); atoms in the order of the SMILES, hydrogens last

O/C(=C/C1CC1)CCCl:

Energy above the relaxed shape: 0.695 eV

20
positions, forces
O 0.695 2.465 0.342 0.035 0.014 -0.004
C 0.307 1.161 0.169 -0.031 -0.043 0.028
C 1.008 0.274 -0.544 -0.009 0.027 0.021
C 0.640 -1.154 -0.715 0.001 -0.007 0.014
C 0.683 -1.754 -2.093 -0.008 -0.014 0.009
C -0.639 -1.540 -1.412 0.016 0.000 -0.008
C -0.966 0.896 0.902 -0.420 0.533 -0.386
C -0.807 1.039 2.405 -3.508 4.072 -1.942
Cl 0.148 -0.071 2.983 4.703 -5.444 2.853
H 1.545 2.593 -0.087 -0.016 -0.007 0.002
H 1.937 0.607 -1.001 0.009 0.002 -0.014
H 0.947 -1.814 0.087 -0.004 0.001 -0.017
H 1.044 -2.765 -2.198 0.003 -0.005 -0.001
H 0.933 -1.090 -2.907 0.002 0.010 -0.010
H -1.170 -2.407 -1.052 -0.005 -0.008 0.002
H -1.261 -0.737 -1.778 -0.001 0.005 0.004
H -1.333 -0.097 0.659 0.012 -0.027 0.048
H -1.710 1.631 0.582 0.016 -0.039 -0.112
H -1.760 0.918 2.910 -0.385 0.475 -0.248
H -0.370 1.995 2.668 -0.411 0.454 -0.239

CO[C@H]1N[C@H]1C(=O)O:

Energy above the relaxed shape: 0.372 eV

15
positions, forces
C -0.720 -0.442 -1.866 0.967 0.080 1.457
O -0.974 0.477 -0.765 -1.443 -1.346 -1.542
C 0.161 0.925 -0.242 2.171 1.486 -0.127
N 0.027 1.370 1.140 -0.057 -1.413 -1.087
C 0.889 0.170 0.821 0.355 0.657 0.059
C 0.326 -1.132 1.290 1.074 -0.832 -0.066
O 0.957 -2.177 1.165 -1.374 1.532 0.319
O -0.886 -1.024 1.835 1.212 -4.521 0.097
H -1.644 -0.813 -2.206 -1.175 -0.186 -0.304
H -0.190 0.044 -2.665 0.200 0.384 -0.320
H -0.119 -1.296 -1.514 -0.121 0.310 -0.013
H 0.812 1.509 -0.992 -0.870 -0.651 1.351
H 0.570 2.179 1.302 0.704 0.889 0.308
H 1.984 0.271 0.859 -0.684 -0.156 0.020
H -1.162 -0.163 1.817 -0.955 3.768 -0.153

CCC/C=C/CC=[N+]=[N-]:

Energy above the relaxed shape: 0.251 eV

21
positions, forces
C -3.103 1.075 -1.120 1.029 -0.296 0.394
C -1.930 0.167 -0.621 -0.074 0.404 -2.465
C -1.093 0.828 0.450 0.525 -0.179 -1.162
C -0.005 -0.081 0.900 1.091 1.677 -0.385
C 1.295 0.246 0.818 -0.127 -1.517 0.749
C 2.416 -0.706 1.240 -1.560 0.302 -0.323
C 3.231 -1.158 0.090 -0.797 -0.217 -1.200
N 2.655 -1.517 -1.033 -0.295 -0.106 0.270
N 2.062 -1.831 -1.965 0.500 0.287 0.569
H -3.650 0.595 -1.925 -0.213 -0.115 0.115
H -3.751 1.312 -0.277 -0.209 -0.014 -0.151
H -2.715 2.014 -1.525 0.024 -0.074 0.145
H -1.271 -0.056 -1.532 -0.746 0.197 1.220
H -2.343 -0.792 -0.315 0.065 -0.071 0.272
H -0.691 1.775 0.059 -0.014 -0.301 0.167
H -1.738 1.061 1.247 -0.809 0.406 1.276
H -0.303 -1.001 1.310 -0.244 -1.216 0.442
H 1.590 1.194 0.434 0.176 0.606 -0.344
H 1.986 -1.545 1.783 -0.199 -0.172 0.010
H 3.054 -0.222 1.940 0.686 0.513 0.474
H 4.274 -1.230 0.105 1.190 -0.113 -0.072